**Geometry and vibrations (calculated, gas phase, Å, at the energy minimum)**

N#C[C@@H]1C[C@@H](C(=O)O)OC1=O, C6H5NO4

16
C6H5NO4
N -1.7859 2.1282 2.6081
C -1.0801 1.5480 1.9007
C -0.2321 0.8227 0.9664
C -0.9828 0.1691 -0.1936
C -0.0478 -1.0022 -0.5204
C 1.0495 -0.5360 -1.4585
O 2.0315 0.0560 -1.1058
O 0.7419 -0.8083 -2.7349
O 0.5276 -1.3862 0.7209
C 0.4872 -0.3644 1.6187
O 0.9462 -0.4374 2.7103
H 0.5495 1.4905 0.5999
H -1.9418 -0.2141 0.1477
H -1.1455 0.8322 -1.0386
H -0.5640 -1.8601 -0.9384
H 1.4465 -0.4379 -3.2827

Harmonic vibrations (cm^-1): 47, 71, 84, 133, 194, 263, 308, 388, 415, 493, 505, 576, 614, 627, 694, 775, 794, 818, 858, 978, 1006, 1039, 1079, 1111, 1158, 1182, 1197, 1279, 1289, 1312, 1342, 1381, 1440, 1505, 1833, 1882, 2306, 3077, 3091, 3144, 3152, 3762
Zero-point energy: 70.3 kcal/mol
Entropy at 298.15 K (vibrations below 60 cm^-1 counted as 60): 409.8 J/(mol K)
Rotational constants (GHz): 2.182, 0.773, 0.668

N#C[C@@H]1C[C@@H](C(N)=O)OC1=O, C6H6N2O3

17
C6H6N2O3
N -0.2742 2.8635 2.7136
C -0.0848 1.9883 1.9835
C 0.1394 0.9168 1.0247
C -0.4653 1.1483 -0.3588
C -0.6744 -0.2875 -0.8289
C 0.5572 -0.8333 -1.5488
N 1.0280 -2.0102 -1.0861
O 1.0433 -0.2065 -2.4681
O -0.9684 -1.0433 0.3575
C -0.4955 -0.4069 1.4642
O -0.5693 -0.8660 2.5574
H 1.2146 0.7335 0.9496
H 0.1785 1.6988 -1.0363
H -1.4218 1.6575 -0.2656
H -1.5239 -0.3892 -1.4992
H 1.7871 -2.4445 -1.5786
H 0.5294 -2.5192 -0.3800

Harmonic vibrations (cm^-1): 48, 64, 79, 132, 198, 278, 343, 374, 406, 446, 488, 500, 539, 585, 622, 684, 720, 779, 820, 859, 976, 1010, 1041, 1072, 1096, 1111, 1162, 1193, 1282, 1288, 1321, 1354, 1377, 1412, 1504, 1618, 1778, 1874, 2308, 3055, 3095, 3122, 3169, 3599, 3737
Zero-point energy: 77.9 kcal/mol
Entropy at 298.15 K (vibrations below 60 cm^-1 counted as 60): 414.8 J/(mol K)
Rotational constants (GHz): 2.082, 0.803, 0.653

N#C[C@@H]1C[C@H](C(N)=O)OC1=O, C6H6N2O3

17
C6H6N2O3
N -0.0624 3.8053 -0.9578
C 0.2718 2.8190 -0.4575
C 0.6996 1.5553 0.1246
C 0.6216 0.3530 -0.8132
C 0.4681 -0.7912 0.1872
C -0.2579 -1.9773 -0.4163
N -1.4622 -2.2639 0.1132
O 0.2609 -2.5723 -1.3395
O -0.2564 -0.2337 1.2974
C -0.1755 1.1230 1.3052
O -0.7017 1.8022 2.1254
H 1.7127 1.6753 0.5166
H -0.2671 0.4252 -1.4387
H 1.4902 0.2286 -1.4500
H 1.4361 -1.1405 0.5472
H -1.9718 -3.0468 -0.2536
H -1.8060 -1.7610 0.9098

Harmonic vibrations (cm^-1): 44, 67, 94, 134, 199, 234, 311, 342, 394, 425, 478, 498, 541, 604, 626, 654, 725, 758, 818, 883, 988, 1010, 1048, 1091, 1099, 1118, 1169, 1199, 1273, 1288, 1348, 1351, 1379, 1428, 1504, 1620, 1778, 1876, 2307, 3057, 3078, 3088, 3168, 3602, 3741
Zero-point energy: 77.8 kcal/mol
Entropy at 298.15 K (vibrations below 60 cm^-1 counted as 60): 416.4 J/(mol K)
Rotational constants (GHz): 2.148, 0.729, 0.604

N#C[C@@H]1C[C@@H](C2CC2)C(=O)O1, C8H9NO2

20
C8H9NO2
N 0.3453 1.2513 3.7536
C 0.8094 1.3536 2.6999
C 1.3476 1.4845 1.3338
C 0.2359 1.3955 0.2858
C 0.1242 -0.1109 0.0858
C -0.4160 -0.5607 -1.2370
C -1.0512 -1.9125 -1.3449
C -1.9057 -0.6773 -1.4070
C 1.5505 -0.5751 0.3398
O 2.0835 -1.5847 0.0049
O 2.2209 0.3902 1.0531
H 1.9324 2.3980 1.2726
H -0.6855 1.8696 0.6105
H 0.5792 1.8707 -0.6327
H -0.4815 -0.5418 0.8907
H 0.1489 -0.2212 -2.0953
H -0.8945 -2.4682 -2.2554
H -1.0905 -2.5124 -0.4484
H -2.3298 -0.4000 -2.3592
H -2.5232 -0.4486 -0.5504

Harmonic vibrations (cm^-1): 53, 70, 85, 138, 190, 246, 287, 319, 392, 477, 501, 576, 594, 703, 765, 776, 815, 840, 852, 893, 942, 983, 996, 1019, 1058, 1069, 1080, 1104, 1131, 1146, 1200, 1201, 1218, 1233, 1277, 1299, 1314, 1359, 1382, 1445, 1478, 1498, 1522, 1871, 2293, 3026, 3074, 3122, 3145, 3148, 3156, 3162, 3234, 3250
Zero-point energy: 100.1 kcal/mol
Entropy at 298.15 K (vibrations below 60 cm^-1 counted as 60): 414.3 J/(mol K)
Rotational constants (GHz): 1.906, 0.783, 0.654

N#C[C@@H]1C[C@@H](C=O)C(=O)O1, C6H5NO3

15
C6H5NO3
N -0.3241 0.8613 3.2991
C -0.7329 0.5592 2.2612
C -1.2100 0.1386 0.9327
C -0.2807 -0.9049 0.3031
C 0.7180 -0.0269 -0.4255
C 1.2753 -0.6042 -1.7081
O 1.0654 -1.7378 -2.0546
C -0.0612 1.2487 -0.7129
O 0.2088 2.1181 -1.4801
O -1.1935 1.2626 0.0472
H -2.2398 -0.1961 1.0152
H -0.8326 -1.5058 -0.4166
H 0.1626 -1.5631 1.0432
H 1.5636 0.2620 0.2064
H 1.8808 0.0884 -2.3102

Harmonic vibrations (cm^-1): 55, 80, 105, 161, 221, 260, 302, 458, 478, 555, 569, 682, 692, 771, 804, 853, 935, 960, 1016, 1062, 1075, 1123, 1170, 1214, 1251, 1289, 1320, 1371, 1383, 1410, 1503, 1781, 1862, 2295, 2998, 3047, 3095, 3130, 3160
Zero-point energy: 66.5 kcal/mol
Entropy at 298.15 K (vibrations below 60 cm^-1 counted as 60): 393.5 J/(mol K)
Rotational constants (GHz): 2.317, 1.013, 0.811

N#C[C@@H]1C[C@H](Cc2ccccc2)OC1=O, C12H11NO2

26
C12H11NO2
N 1.8373 4.7358 -0.3030
C 0.9514 3.9944 -0.2786
C -0.1314 3.0228 -0.2260
C 0.3073 1.5728 -0.0382
C -0.8551 0.8207 -0.6773
C -0.5048 -0.5297 -1.2701
C -0.0916 -1.4943 -0.1910
C -1.0584 -2.1149 0.6014
C -0.6896 -2.9742 1.6292
C 0.6561 -3.2244 1.8787
C 1.6270 -2.6136 1.0937
C 1.2534 -1.7532 0.0662
O -1.3175 1.6857 -1.7379
C -0.9406 2.9651 -1.5289
O -1.2271 3.8669 -2.2510
H -0.8289 3.3214 0.5604
H 0.4674 1.2956 0.9993
H 1.2245 1.3878 -0.5978
H -1.6768 0.7115 0.0355
H -1.3757 -0.9067 -1.8066
H 0.2981 -0.3938 -1.9956
H -2.1075 -1.9324 0.4032
H -1.4501 -3.4523 2.2300
H 0.9445 -3.8952 2.6752
H 2.6740 -2.8088 1.2770
H 2.0139 -1.2872 -0.5478

Harmonic vibrations (cm^-1): 30, 41, 59, 75, 128, 139, 210, 237, 262, 352, 411, 416, 424, 487, 505, 516, 565, 614, 629, 656, 711, 723, 771, 817, 840, 861, 879, 932, 935, 990, 999, 1009, 1019, 1043, 1050, 1068, 1087, 1112, 1128, 1162, 1175, 1199, 1201, 1232, 1238, 1286, 1292, 1320, 1334, 1362, 1370, 1385, 1417, 1489, 1496, 1501, 1534, 1633, 1655, 1864, 2306, 3038, 3055, 3057, 3074, 3108, 3150, 3168, 3171, 3189, 3199, 3210
Zero-point energy: 129.5 kcal/mol
Entropy at 298.15 K (vibrations below 60 cm^-1 counted as 60): 474.5 J/(mol K)
Rotational constants (GHz): 1.368, 0.299, 0.264